**Calculated geometry and vibrations (gas phase, Å, at the energy minimum)**

C1C[C@@H]2C[C@@H]3CC[C@H]3C[C@H]2N1, C10H17N

28
C1C[C@@H]2C[C@@H]3CC[C@H]3C[C@H]2N1 C10H17N
H 2.208 3.233 0.023
H -1.882 0.153 -0.822
H 1.381 -1.552 -1.426
H 0.288 -0.300 -2.024
C -1.593 -0.433 0.059
H 3.020 2.253 1.233
H -0.179 -1.961 0.489
C 2.195 2.265 0.522
H -0.750 -0.021 2.003
H 2.114 1.488 -1.520
C 2.300 1.112 -0.512
C -0.557 -1.456 -0.408
C -1.067 0.526 1.109
C -1.735 -2.309 -0.926
C 0.137 1.170 0.429
H -2.044 -2.003 -1.926
H -3.645 -1.396 -0.067
N 0.912 2.102 1.245
H 1.097 1.651 2.134
H -1.790 1.284 1.411
H 3.281 0.639 -0.512
H 1.515 -0.412 0.769
C -2.600 -1.598 0.157
H -2.523 -2.117 1.112
C 0.621 -0.828 -1.125
H -1.645 -3.392 -0.887
H -0.237 1.736 -0.435
C 1.178 0.166 -0.102

Harmonic vibrations (cm^-1): 84, 145, 159, 265, 278, 305, 356, 369, 382, 502, 527, 575, 661, 685, 770, 786, 804, 834, 863, 910, 929, 938, 945, 960, 995, 1007, 1032, 1043, 1070, 1104, 1121, 1130, 1144, 1156, 1168, 1177, 1208, 1227, 1242, 1244, 1260, 1268, 1275, 1284, 1290, 1307, 1322, 1324, 1354, 1360, 1392, 1397, 1412, 1424, 1468, 1489, 1494, 1496, 1501, 1510, 1522, 2970, 2986, 2993, 3004, 3020, 3023, 3044, 3059, 3060, 3061, 3073, 3084, 3092, 3112, 3119, 3130, 3502
Zero-point energy: 162.4 kcal/mol
Entropy at 298.15 K (vibrations below 60 cm^-1 counted as 60): 389.9 J/(mol K)
Rotational constants (GHz): 2.614, 0.763, 0.625

C1C[C@@H]2C[C@@H]3CC[C@@H]3N[C@@H]2CCO1, C11H19NO

32
C1C[C@@H]2C[C@@H]3CC[C@@H]3N[C@@H]2CCO1 C11H19NO
H -1.512 -0.565 -2.223
H 0.118 3.292 2.118
C 1.439 -0.679 -1.447
C -1.156 0.201 -0.260
H 2.707 -2.445 -1.689
H -1.891 -1.719 -0.958
O -1.463 2.051 1.963
C -1.763 0.683 2.180
H -0.064 -0.441 1.473
C 0.896 -2.510 -0.451
H 1.760 -0.258 -2.407
H 0.646 -2.247 0.573
C 0.196 -1.597 -1.488
C -1.103 -0.272 1.196
H 1.059 2.900 -0.043
H -2.077 0.775 -0.403
H -1.485 0.400 3.202
C -0.106 2.326 1.665
H -0.677 3.094 -0.217
H -2.848 0.621 2.099
H 2.971 -1.647 -0.119
H 0.196 -2.122 -2.444
C 0.095 2.421 0.161
H 2.059 0.965 -0.427
N 1.260 0.345 -0.426
H -0.088 1.383 -1.682
C 2.237 -1.874 -0.890
C -1.166 -0.960 -1.264
H -1.612 -1.234 1.293
H 0.780 -3.583 -0.586
H 0.558 1.585 2.117
C 0.031 1.114 -0.618

Harmonic vibrations (cm^-1): 101, 111, 139, 201, 226, 257, 291, 306, 352, 385, 387, 428, 470, 508, 574, 622, 665, 694, 754, 790, 818, 846, 859, 878, 898, 911, 920, 944, 961, 989, 1001, 1024, 1047, 1055, 1078, 1085, 1105, 1116, 1141, 1167, 1179, 1191, 1204, 1225, 1249, 1256, 1261, 1267, 1280, 1286, 1299, 1310, 1321, 1340, 1353, 1366, 1377, 1391, 1395, 1398, 1410, 1417, 1429, 1462, 1477, 1484, 1490, 1495, 1506, 1515, 1524, 2913, 2982, 2991, 3011, 3014, 3030, 3031, 3039, 3052, 3059, 3065, 3075, 3077, 3082, 3086, 3106, 3123, 3151, 3516
Zero-point energy: 183.9 kcal/mol
Entropy at 298.15 K (vibrations below 60 cm^-1 counted as 60): 421.4 J/(mol K)
Rotational constants (GHz): 1.544, 0.599, 0.536

C1C[C@@H]2C[C@@H]3CC[C@@H]3N[C@H]2CCO1, C11H19NO

32
C1C[C@@H]2C[C@@H]3CC[C@@H]3N[C@H]2CCO1 C11H19NO
N -1.460 -0.033 1.093
C -2.014 -0.991 0.160
H 2.869 -0.268 0.973
H 2.722 -0.753 -0.700
O 2.487 2.208 0.786
C 1.212 2.585 1.257
H -1.669 -1.758 -2.819
C -2.090 -1.810 -1.816
H 1.725 1.667 -1.060
H 0.838 -1.312 1.135
H 3.453 1.445 -0.789
C 2.272 -0.122 0.071
H -1.358 -0.472 2.001
H 0.664 3.108 0.461
H 0.966 -2.074 -1.279
H 1.404 3.300 2.056
H -2.775 -1.569 0.685
H -2.047 0.370 -1.554
C -1.091 -1.947 -0.645
H -2.855 -2.583 -1.789
C 0.348 1.448 1.780
C -0.162 0.512 0.691
H -0.955 -2.942 -0.221
H 0.895 0.891 2.546
H -3.660 -0.276 -1.212
C -2.595 -0.493 -1.178
H -0.351 1.119 -0.202
C 0.828 -0.597 0.303
H 0.181 -0.577 -1.737
C 0.268 -1.311 -0.928
C 2.472 1.335 -0.329
H -0.524 1.899 2.260

Harmonic vibrations (cm^-1): 64, 97, 146, 206, 228, 260, 278, 336, 368, 381, 397, 423, 456, 490, 547, 559, 655, 676, 753, 767, 807, 836, 867, 881, 905, 918, 937, 952, 954, 974, 1005, 1033, 1052, 1058, 1089, 1102, 1114, 1146, 1156, 1166, 1171, 1194, 1206, 1214, 1244, 1251, 1258, 1260, 1271, 1280, 1299, 1308, 1316, 1332, 1348, 1364, 1380, 1386, 1396, 1398, 1403, 1416, 1425, 1476, 1485, 1486, 1494, 1496, 1501, 1510, 1513, 2975, 2987, 2993, 3002, 3011, 3025, 3028, 3048, 3062, 3064, 3073, 3074, 3076, 3080, 3092, 3099, 3116, 3133, 3499
Zero-point energy: 183.8 kcal/mol
Entropy at 298.15 K (vibrations below 60 cm^-1 counted as 60): 426.8 J/(mol K)
Rotational constants (GHz): 1.642, 0.542, 0.467

C1C[C@@H]2C[C@@H]3CC[C@@H]3N[C@H]2CN1, C10H18N2

30
C1C[C@@H]2C[C@@H]3CC[C@@H]3N[C@H]2CN1 C10H18N2
C 1.985 1.011 -0.456
H -0.579 -2.279 1.150
C -0.135 -0.216 -0.938
N 1.441 0.331 -2.798
H -0.489 1.076 -2.601
H 2.439 1.813 0.132
H -2.271 -2.633 1.555
C 0.528 0.829 -0.047
H 0.868 1.136 2.070
H -2.208 -0.869 3.339
H 1.931 -0.553 -2.729
N -1.554 -0.279 -0.632
H 3.148 1.383 -2.248
H -2.026 -0.933 -1.245
H 0.918 -0.534 1.542
H -0.009 1.772 -0.210
C -1.879 -0.543 0.749
H -0.394 -0.625 -3.044
H 0.382 -1.177 -0.757
C 0.382 0.413 1.410
H -2.945 -0.353 0.889
H -1.510 1.196 2.113
C 2.103 1.315 -1.947
C -1.081 0.240 1.813
C -1.515 -1.851 1.507
H -0.470 -1.224 3.422
H 2.540 0.095 -0.230
C 0.050 0.144 -2.409
H 1.643 2.285 -2.156
C -1.293 -0.968 2.757

Harmonic vibrations (cm^-1): 94, 119, 202, 231, 259, 330, 341, 358, 375, 414, 454, 485, 511, 594, 633, 667, 745, 771, 796, 806, 848, 893, 900, 922, 932, 947, 965, 975, 1013, 1027, 1060, 1069, 1104, 1106, 1121, 1140, 1165, 1180, 1185, 1197, 1222, 1238, 1242, 1258, 1262, 1271, 1287, 1305, 1322, 1333, 1340, 1364, 1372, 1379, 1385, 1396, 1404, 1420, 1478, 1483, 1488, 1490, 1495, 1498, 1502, 1510, 2893, 2999, 3006, 3014, 3026, 3028, 3050, 3056, 3062, 3063, 3068, 3077, 3080, 3089, 3114, 3129, 3506, 3517
Zero-point energy: 173.6 kcal/mol
Entropy at 298.15 K (vibrations below 60 cm^-1 counted as 60): 402.3 J/(mol K)
Rotational constants (GHz): 2.091, 0.649, 0.547

C1C[C@@H]2C[C@@H]3CC[C@H]3N[C@@H]2CN1, C10H18N2

30
C1C[C@@H]2C[C@@H]3CC[C@H]3N[C@@H]2CN1 C10H18N2
H 0.114 2.747 -1.548
H 1.032 0.275 2.140
H -1.410 2.778 -0.636
N -1.340 1.286 -2.092
H -0.869 -1.517 0.641
C 0.972 0.271 -0.696
H 0.504 1.887 0.649
H 1.636 -1.712 -0.084
C -0.674 2.122 -1.101
H -0.927 -0.305 3.432
H -1.867 1.863 -2.733
H -0.437 -1.177 -1.465
H -1.893 0.419 0.076
N -1.133 0.586 0.725
H 2.684 -0.424 0.495
C 0.820 -0.649 1.593
C -0.370 0.477 -2.820
H 0.399 1.102 -3.302
C -0.896 -1.148 2.744
C 0.309 -0.480 -1.853
C 1.642 -0.698 0.326
H 0.532 -2.733 2.210
H 1.060 -1.071 -2.381
H 1.153 -1.747 3.554
H 1.746 0.912 -1.130
C 0.544 -1.738 2.654
H -0.889 -0.076 -3.603
C -0.668 -0.658 1.298
H -1.725 -1.825 2.941
C -0.048 1.237 -0.034

Harmonic vibrations (cm^-1): 96, 156, 183, 218, 282, 320, 323, 342, 396, 420, 467, 497, 540, 579, 656, 691, 753, 798, 816, 839, 844, 897, 908, 931, 936, 947, 960, 985, 1016, 1049, 1063, 1071, 1087, 1109, 1134, 1155, 1166, 1179, 1187, 1199, 1214, 1226, 1232, 1256, 1263, 1284, 1288, 1301, 1310, 1335, 1340, 1349, 1353, 1377, 1404, 1412, 1426, 1431, 1479, 1486, 1489, 1498, 1499, 1500, 1511, 1515, 2932, 2952, 2956, 3007, 3022, 3028, 3034, 3036, 3062, 3068, 3079, 3081, 3085, 3086, 3124, 3135, 3510, 3545
Zero-point energy: 174.0 kcal/mol
Entropy at 298.15 K (vibrations below 60 cm^-1 counted as 60): 399.5 J/(mol K)
Rotational constants (GHz): 1.978, 0.687, 0.605